# Vibrations of C#CC[C@@H](C=C)C[C@H](C=C)CO, C11H16O (calculated, isolated molecules, harmonic)

Vibrational wavenumbers, cm⁻¹: 23, 55, 71, 82, 107, 115, 140, 172, 214, 256, 273, 300, 318, 342, 355, 378, 465, 520, 539, 553, 641, 651, 668, 693, 820, 836, 917, 935, 939, 943, 954, 999, 1021, 1023, 1034, 1040, 1088, 1107, 1124, 1144, 1151, 1193, 1231, 1263, 1301, 1314, 1323, 1326, 1338, 1358, 1383, 1390, 1405, 1419, 1461, 1464, 1487, 1496, 1513, 1688, 1692, 2174, 3017, 3024, 3025, 3031, 3040, 3084, 3086, 3091, 3130, 3141, 3145, 3157, 3233, 3239, 3464, 3842
Zero-point energy: 633.9 kJ/mol
Entropy at 298.15 K (vibrations below 60 cm^-1 counted as 60): 496.4 J/(mol K)
Rotational constants (GHz): 0.944, 0.568, 0.517